Calculated geometry (isolated molecules, Å, at the energy minimum)

O=C(O)CCSSCCl, C4H7ClO2S2:

Rotational constants (GHz): 1.379, 0.515, 0.441

16
C4H7ClO2S2
O -2.197 2.006 -0.210
C -1.034 2.136 -0.489
O -0.592 3.070 -1.354
C 0.099 1.316 0.060
C -0.400 0.218 0.976
S 0.946 -0.743 1.725
S 1.946 -1.515 0.135
C 1.071 -3.048 -0.182
Cl -0.468 -2.852 -1.066
H -1.373 3.551 -1.655
H 0.656 0.898 -0.779
H 0.782 1.985 0.584
H -1.080 -0.453 0.460
H -0.927 0.637 1.834
H 0.845 -3.543 0.756
H 1.724 -3.662 -0.796

CSc1cncnc1OC(=O)c1nc2cc3ccncc3nc2[nH]1, C15H10N6O2S:

Rotational constants (GHz): 0.769, 0.091, 0.088

34
C15H10N6O2S
C 2.585 1.430 1.988
S 3.650 1.224 0.538
C 4.247 -0.409 0.804
C 5.601 -0.678 0.973
N 6.081 -1.914 1.134
C 5.183 -2.892 1.138
N 3.860 -2.765 0.986
C 3.429 -1.539 0.812
O 2.062 -1.368 0.705
C 1.602 -1.187 -0.548
O 2.223 -1.386 -1.555
C 0.206 -0.701 -0.547
N -0.481 -0.314 0.496
C -1.696 0.082 -0.038
C -2.826 0.584 0.559
C -3.901 0.892 -0.300
C -5.135 1.421 0.158
C -6.126 1.693 -0.740
N -6.013 1.484 -2.085
C -4.883 0.997 -2.527
C -3.771 0.673 -1.700
N -2.657 0.176 -2.299
C -1.693 -0.089 -1.457
N -0.449 -0.596 -1.741
H 2.244 2.462 1.953
H 3.157 1.271 2.898
H 1.728 0.763 1.943
H 6.315 0.135 0.978
H 5.552 -3.897 1.279
H -2.894 0.736 1.627
H -5.282 1.606 1.213
H -7.073 2.099 -0.412
H -4.784 0.826 -3.593
H -0.062 -0.821 -2.642